# Calculated proton affinities (isolated molecules, 298.15 K, from a machine-learned potential, ±0.02 eV)

## OCc1ccc2cc(F)oc2c1

ion formed,atom,proton affinity (eV)
[OH2+]Cc1ccc2cc(F)oc2c1,O,8.329

## OCc1ccc2cc(S)oc2c1

ion formed,atom,proton affinity (eV)
OCc1ccc2cc([SH2+])oc2c1,S,8.086

## OCc1ccc2ccoc2c1

ion formed,atom,proton affinity (eV)
[OH2+]Cc1ccc2ccoc2c1,O,8.389

## Oc1cc2ccc(C3CC3)cc2o1

ion formed,atom,proton affinity (eV)
[OH2+]c1cc2ccc(C3CC3)cc2o1,O,7.362